## Reaction enthalpies from bond strengths (calculated, gas phase, 298.15 K, bond dissociation enthalpies in kcal/mol, from a machine-learned potential, ±0.6 kcal/mol)

NC(=O)c1cccc2cc(CO)[nH]c12 + OO → O=C(O)c1cccc2cc(CO)[nH]c12 + NO
Broken: C-N in NC(=O)c1cccc2cc(CO)[nH]c12 99.1, O-O in OO 50.1
Formed: C-O in O=C(O)c1cccc2cc(CO)[nH]c12 110.2, N-O in NO 63.6
ΔH = 149.2 - 173.8 = -24.6 kcal/mol

COc1ccc(CN(C)C=O)cc1 + Br → CBr + COc1ccc(CNC=O)cc1
Broken: C-N in COc1ccc(CN(C)C=O)cc1 93.4, Br-H in Br 87.2
Formed: C-Br in CBr 70.2, N-H in COc1ccc(CNC=O)cc1 108.9
ΔH = 180.6 - 179.1 = 1.5 kcal/mol